**Conformers (calculated, isolated molecules, atoms numbered as in the SMILES, hydrogens last, from a machine-learned potential, ±0.4 kJ/mol)**

O=[N+]([O-])c1nc(S)cs1

conformer: shape, relative energy (kJ/mol)
- 1: O1-N2-C4-N5 1°; N5-C6-S7-H10 -1°, 0.0
- 2: O1-N2-C4-N5 0°; N5-C6-S7-H10 -179°, 2.8

FC(F)(F)O[C@H]1CCC[C@@H]2CCCC[C@H]21

- 1: F1-C2-O5-C6 -178°; C2-O5-C6-C7 104°; O5 on C6 axial; C11 on C10 equatorial; C14 on C15 equatorial; C9 on C10 equatorial; C6 on C15 equatorial, 0.0
- 2: F1-C2-O5-C6 64°; C2-O5-C6-C7 104°, 29.6
- 3: F1-C2-O5-C6 -59°; C2-O5-C6-C7 -41°; O5 on C6 axial; C11 on C10 equatorial; C14 on C15 equatorial; C9 on C10 equatorial; C6 on C15 equatorial, 30.9

C[C@H]1CO[C@H]2CCCC[C@H]2C1

- 1: differs in other angles, 0.0
- 2: differs in other angles, 2.4
- 3: differs in other angles, 7.1
- 4: differs in other angles, 9.4
- 5: differs in other angles, 10.9

C[C@H]1CO[C@@H]2CCCC[C@@H]2C1

- 1: C1 on C2 equatorial; C6 on C5 equatorial; C9 on C10 axial; O4 on C5 axial; C11 on C10 equatorial, 0.0
- 2: C1 on C2 axial; C6 on C5 axial; C9 on C10 equatorial; O4 on C5 equatorial; C11 on C10 axial, 15.4
- 3: differs in other angles, 25.4
- 4: differs in other angles, 28.3

C=C[C@H](N/C=C/C#N)[C@H]1CO1

- 1: C1-C2-C3-N4 -126°; C2-C3-N4-C5 58°; C3-N4-C5-C6 157°; C2-C3-C9-C10 85°, 0.0
- 2: C1-C2-C3-N4 10°; C2-C3-N4-C5 75°; C3-N4-C5-C6 3°; C2-C3-C9-C10 1°, 1.4
- 3: C1-C2-C3-N4 -114°; C2-C3-N4-C5 70°; C3-N4-C5-C6 -157°; C2-C3-C9-C10 -18°, 4.7
- 4: C1-C2-C3-N4 120°; C2-C3-N4-C5 -43°; C3-N4-C5-C6 -159°; C2-C3-C9-C10 97°, 5.9
- 5: C1-C2-C3-N4 -11°; C2-C3-N4-C5 162°; C3-N4-C5-C6 157°; C2-C3-C9-C10 -141°, 7.5

C=C[C@H](N/C=C/C#N)[C@@H]1CO1

- 1: C1-C2-C3-N4 3°; C2-C3-N4-C5 78°; C3-N4-C5-C6 2°; C2-C3-C9-C10 163°, 0.0
- 2: C1-C2-C3-N4 -138°; C2-C3-N4-C5 73°; C3-N4-C5-C6 -13°; C2-C3-C9-C10 -106°, 3.7
- 3: C1-C2-C3-N4 -118°; C2-C3-N4-C5 71°; C3-N4-C5-C6 -159°; C2-C3-C9-C10 155°, 4.7
- 4: C1-C2-C3-N4 -124°; C2-C3-N4-C5 56°; C3-N4-C5-C6 155°; C2-C3-C9-C10 -104°, 5.6
- 5: C1-C2-C3-N4 -119°; C2-C3-N4-C5 161°; C3-N4-C5-C6 15°; C2-C3-C9-C10 -77°, 6.8